Computed isomers of C13H21N2P (isolated molecules, 298.15 K, from a machine-learned potential, ±0.011 eV)

isomer: enthalpy above the lowest of these (eV)
- CP(C)[C@H]1CC[C@H](NCc2ccccc2)N1: 0.024
- CP(C)[C@H]1CC[C@@H](NCc2ccccc2)N1: 0.000